Conformers (calculated, isolated molecules, atoms numbered as in the SMILES, hydrogens last, from a machine-learned potential, ±0.4 kJ/mol)

C=CC/C=C(/C)c1ccc(C(F)(F)F)cc1

conformer	shape	ΔE (kJ/mol)
1	C1-C2-C3-C4 8°; C2-C3-C4-C5 -109°; C4-C5-C7-C8 -129°; C9-C10-C11-F12 -78°	0.0
2	C1-C2-C3-C4 8°; C2-C3-C4-C5 -109°; C4-C5-C7-C8 -128°; C9-C10-C11-F12 77°	0.1
3	C1-C2-C3-C4 -118°; C2-C3-C4-C5 -115°; C4-C5-C7-C8 -123°; C9-C10-C11-F12 -141°	3.4
4	C1-C2-C3-C4 -117°; C2-C3-C4-C5 -123°; C4-C5-C7-C8 -58°; C9-C10-C11-F12 29°	3.9
5	C1-C2-C3-C4 -117°; C2-C3-C4-C5 -118°; C4-C5-C7-C8 -64°; C9-C10-C11-F12 -152°	4.1

C=CC/C=C(/C)c1ccc(Cl)cc1

conformer	shape	ΔE (kJ/mol)
1	C1-C2-C3-C4 8°; C2-C3-C4-C5 -109°; C4-C5-C7-C8 -130°	0.0
2	C1-C2-C3-C4 127°; C2-C3-C4-C5 -111°; C4-C5-C7-C8 -127°	2.6
3	C1-C2-C3-C4 -117°; C2-C3-C4-C5 -115°; C4-C5-C7-C8 -124°	3.3
4	C1-C2-C3-C4 118°; C2-C3-C4-C5 -92°; C4-C5-C7-C8 104°	6.8

C=CC/C=C(\C)c1ccc(Cl)cc1

conformer	shape	ΔE (kJ/mol)
1	C1-C2-C3-C4 7°; C2-C3-C4-C5 -89°; C4-C5-C7-C8 -149°	0.0
2	C1-C2-C3-C4 8°; C2-C3-C4-C5 -94°; C4-C5-C7-C8 149°	0.3
3	C1-C2-C3-C4 -115°; C2-C3-C4-C5 -119°; C4-C5-C7-C8 146°	1.2
4	C1-C2-C3-C4 -117°; C2-C3-C4-C5 -105°; C4-C5-C7-C8 36°	1.7
5	C1-C2-C3-C4 123°; C2-C3-C4-C5 -118°; C4-C5-C7-C8 -36°	3.0